**Isomers of C13H21F3O (calculated, isolated molecules, 298.15 K, ±1.1 kJ/mol)**

isomer                                           enthalpy above the lowest of these (kJ/mol)
C=C[C@@H]1CC[C@H](OC(F)(F)F)[C@H](C(C)(C)C)C1    0
C=C[C@@H]1CC[C@@H](OC(F)(F)F)[C@@H](C(C)(C)C)C1  6
C=C[C@@H]1CC[C@@H](OC(F)(F)F)[C@H](C(C)(C)C)C1   7
C=C[C@@H]1CC[C@H](OC(F)(F)F)[C@@H](C(C)(C)C)C1   15